**Reaction enthalpies from bond strengths (calculated, gas phase, 298.15 K, bond dissociation enthalpies in kJ/mol, ±3 kJ/mol)**

NC(=O)N1CCC(C(F)(F)F)CC1=O + chlorine (ClCl) → hydrogen chloride (Cl) + NC(=O)N1CCC(Cl)(C(F)(F)F)CC1=O; broken H-C in NC(=O)N1CCC(C(F)(F)F)CC1=O 410.9, Cl-Cl in chlorine (ClCl) 242.0; formed H-Cl in hydrogen chloride (Cl) 431.1, C-Cl in NC(=O)N1CCC(Cl)(C(F)(F)F)CC1=O 333.6; ΔH 652.9 - 764.7 = -111.8 kJ/mol